Bonds broken and formed, computed (gas phase, 298.15 K, bond dissociation enthalpies in kJ/mol, ±2 kJ/mol)

C#CCN(C)C(=O)CC#N + hydrogen chloride (Cl) -> N#CCC(=O)Cl + C#CCNC: ΔH 73.9 kJ/mol
  broken: C-N in C#CCN(C)C(=O)CC#N 392.7, Cl-H in hydrogen chloride (Cl) 431.1
  formed: C-Cl in N#CCC(=O)Cl 347.7, N-H in C#CCNC 402.2

CC#CC1CCC(c2ccc([N+](=O)[O-])cc2)CC1 + hydrogen bromide (Br) -> CC#CBr + (4-nitrophenyl)cyclohexane (O=[N+]([O-])c1ccc(C2CCCCC2)cc1): ΔH 68.7 kJ/mol
  broken: C-C in CC#CC1CCC(c2ccc([N+](=O)[O-])cc2)CC1 518.6, Br-H in hydrogen bromide (Br) 364.7
  formed: C-Br in CC#CBr 399.8, C-H in (4-nitrophenyl)cyclohexane (O=[N+]([O-])c1ccc(C2CCCCC2)cc1) 414.8

CC(N)CF + hydrogen chloride (Cl) -> CC(N)CCl + hydrogen fluoride (F): ΔH -22.7 kJ/mol
  broken: C-F in CC(N)CF 478.5, Cl-H in hydrogen chloride (Cl) 431.1
  formed: C-Cl in CC(N)CCl 362.0, F-H in hydrogen fluoride (F) 570.3

N#Cc1ccc(C=CC(=O)CC2CC2)cc1 + methane (C) -> Cc1ccc(C=CC(=O)CC2CC2)cc1 + hydrogen cyanide (C#N): ΔH 35.4 kJ/mol
  broken: C-C in N#Cc1ccc(C=CC(=O)CC2CC2)cc1 558.6, C-H in methane (C) 438.0
  formed: C-C in Cc1ccc(C=CC(=O)CC2CC2)cc1 432.9, C-H in hydrogen cyanide (C#N) 528.3